## Reaction energies (computed, isolated molecules, 298.15 K, ±0.02 eV)

reaction: type; heat of reaction (eV); Gibbs energy of reaction (eV); log10 K
OC(O)(F)CC1CO1 + water, O ⇌ OCC(O)CC(O)(O)F: opening of the epoxide with water; -0.992; -0.533; 9.0
OC(O)(F)CC1CO1 ⇌ OC(F)=CC1CO1 + water, O: loss of water; 1.035; 0.542; -9.2
OC(O)(O)Cc1ccncc1 + nitric acid, O[N+](=O)[O-] ⇌ O=[N+]([O-])c1cc(CC(O)(O)O)ccn1 + water, O: nitration of the aromatic ring with nitric acid; -1.245; -1.204; 20.3
OC(O)(O)Cc1ccncc1 + chlorine, ClCl ⇌ OC(O)(O)C(Cl)c1ccncc1 + hydrogen chloride, Cl: chlorination of a saturated carbon; -1.168; -1.122; 19.0
OC(O)(S)CBr + hydrogen chloride, Cl ⇌ OC(O)(S)CCl + hydrogen bromide, Br: exchange of bromine for chlorine; 0.100; 0.100; -1.7
OC(O)(S)CBr + methane, C ⇌ bromomethane, CBr + CC(O)(O)S: exchange of groups with methane; 0.152; 0.082; -1.4